Electron affinities of radicals, calculated (gas phase, 298.15 K, ±0.5 kcal/mol):

{"radical": "C1[N]SC2COC12", "anion": "C1[N-]SC2COC12", "electron_affinity_kcal_per_mol": 25.0}
{"radical": "C=Cc1cc(C([O])=O)ccn1", "anion": "C=Cc1cc(C(=O)[O-])ccn1", "electron_affinity_kcal_per_mol": 91.2}